Geometry and vibrations (calculated, gas phase, Å, at the energy minimum)

**CC/C=C/C=N/C(C)(C)C, C9H17N**

Vibrational wavenumbers, cm⁻¹: 41, 63, 90, 124, 197, 209, 232, 251, 274, 294, 313, 343, 356, 358, 379, 499, 502, 506, 624, 741, 773, 853, 897, 935, 940, 943, 960, 979, 1012, 1031, 1050, 1053, 1108, 1113, 1193, 1254, 1266, 1269, 1282, 1296, 1328, 1381, 1389, 1395, 1403, 1422, 1424, 1480, 1482, 1492, 1493, 1504, 1508, 1509, 1515, 1525, 1678, 1710, 3021, 3029, 3033, 3037, 3044, 3048, 3048, 3106, 3110, 3111, 3117, 3119, 3124, 3125, 3129, 3129, 3190
Zero-point energy: 6.618 eV
Entropy at 298.15 K (vibrations below 60 cm^-1 counted as 60): 452.2 J/(mol K)
Rotational constants (GHz): 3.305, 0.461, 0.446

27
CC/C=C/C=N/C(C)(C)C C9H17N
C -1.9903 -0.9877 -3.7686
C -1.8754 -2.1163 -2.7576
C -1.1971 -1.7519 -1.4743
C -0.6987 -0.5510 -1.1563
C -0.0488 -0.3078 0.1252
N 0.4346 0.8357 0.4074
C 1.0894 1.0720 1.6980
C 0.3160 2.2089 2.3623
C 1.1476 -0.1252 2.6411
C 2.5066 1.5390 1.3742
H -1.0079 -0.6101 -4.0492
H -2.5667 -0.1555 -3.3663
H -2.4872 -1.3351 -4.6723
H -2.8699 -2.5055 -2.5217
H -1.3363 -2.9578 -3.2018
H -1.1046 -2.5502 -0.7429
H -0.7522 0.2906 -1.8343
H -0.0074 -1.1604 0.8087
H 0.8115 2.5187 3.2827
H -0.6975 1.8890 2.6045
H 0.2541 3.0615 1.6886
H 1.6529 0.1694 3.5604
H 0.1506 -0.4772 2.9083
H 1.7053 -0.9557 2.2065
H 2.4733 2.3942 0.7016
H 3.0697 0.7421 0.8886
H 3.0284 1.8263 2.2873

**OB(O)[C@@H]1[C@H]2C=CC=C[C@H]21, C7H9BO2**

Vibrational wavenumbers, cm⁻¹: 53, 117, 120, 216, 274, 340, 411, 498, 511, 528, 561, 611, 618, 674, 678, 780, 780, 843, 862, 945, 955, 972, 981, 1005, 1005, 1024, 1032, 1055, 1087, 1131, 1180, 1203, 1220, 1248, 1363, 1373, 1418, 1433, 1446, 1475, 1606, 1679, 3143, 3168, 3174, 3177, 3184, 3193, 3203, 3861, 3897
Zero-point energy: 4.173 eV
Entropy at 298.15 K (vibrations below 60 cm^-1 counted as 60): 387.3 J/(mol K)
Rotational constants (GHz): 3.062, 0.801, 0.773

19
OB(O)[C@@H]1[C@H]2C=CC=C[C@H]21 C7H9BO2
O -1.1461 2.7308 -0.4147
B -0.8980 1.9859 0.7014
O -1.2130 2.5363 1.9151
C -0.2833 0.5779 0.5291
C 0.7170 0.3680 -0.6002
C 1.8217 -0.5755 -0.3971
C 1.6027 -1.8812 -0.1480
C 0.2710 -2.4488 -0.2428
C -0.7869 -1.6875 -0.5826
C -0.6832 -0.2289 -0.6993
H -1.5268 3.5835 -0.1949
H -1.0070 1.9630 2.6526
H -0.0856 -0.0310 1.4037
H 0.9199 1.2462 -1.1966
H 2.8322 -0.1956 -0.4665
H 2.4382 -2.5441 0.0279
H 0.1532 -3.5179 -0.1351
H -1.7440 -2.1461 -0.7925
H -1.3821 0.2651 -1.3594

**COC(=O)[C@H]1C[C@H]2CCS[C@H]21, C8H12O2S**

Vibrational wavenumbers, cm⁻¹: 57, 61, 102, 162, 186, 198, 239, 336, 345, 361, 434, 478, 568, 612, 694, 701, 746, 777, 825, 862, 891, 930, 955, 973, 991, 997, 1051, 1073, 1082, 1120, 1147, 1185, 1189, 1197, 1203, 1216, 1240, 1256, 1272, 1291, 1300, 1336, 1359, 1395, 1479, 1480, 1486, 1496, 1501, 1507, 1788, 3046, 3063, 3067, 3075, 3092, 3096, 3099, 3122, 3132, 3139, 3146, 3178
Zero-point energy: 5.231 eV
Entropy at 298.15 K (vibrations below 60 cm^-1 counted as 60): 425.4 J/(mol K)
Rotational constants (GHz): 1.717, 0.774, 0.678

23
COC(=O)[C@H]1C[C@H]2CCS[C@H]21 C8H12O2S
C 0.4876 1.6941 -3.1484
O 1.1043 0.8904 -2.1370
C 0.6381 1.1042 -0.8990
O -0.1718 1.9548 -0.6267
C 1.2275 0.1212 0.0679
C 0.8534 0.3067 1.5488
C 0.2803 -1.1300 1.6055
C -1.2057 -1.2473 1.9060
C -1.9514 -0.7101 0.6886
S -1.0794 -1.4081 -0.7426
C 0.5246 -1.2766 0.0723
H 0.9512 1.3952 -4.0814
H 0.6616 2.7490 -2.9522
H -0.5826 1.5044 -3.1713
H 2.2947 0.0270 -0.1233
H 0.0996 1.0807 1.6840
H 1.6903 0.5014 2.2142
H 0.8751 -1.8148 2.2066
H -1.4719 -2.2936 2.0574
H -1.4697 -0.6909 2.8073
H -1.9188 0.3776 0.6382
H -2.9877 -1.0374 0.6489
H 1.1507 -2.0979 -0.2638